Enthalpies of isomers of C7H10O5S (calculated, isolated molecules, 298.15 K, ±0.6 kcal/mol):

{"isomer": "CC(=O)O[C@H](C=O)/C=C/S(C)(=O)=O", "relative_enthalpy_kcal_per_mol": 0.0}
{"isomer": "CS(=O)(=O)[C@H](O)/C=C\\C(=O)[C@@H]1CO1", "relative_enthalpy_kcal_per_mol": 29.1}